Computed bonds broken and formed (isolated molecules, 298.15 K, bond dissociation enthalpies in kJ/mol, ±2 kJ/mol)

CC(=O)c1cocc1O + Br -> CC(=O)c1cocc1Br + O: ΔH 11.4 kJ/mol
  broken: C-O in CC(=O)c1cocc1O 498.8, Br-H in Br 364.7
  formed: C-Br in CC(=O)c1cocc1Br 355.7, O-H in O 496.4

NCc1csc(S)n1 + ClCl -> NCc1nc(S)sc1Cl + Cl: ΔH -98.7 kJ/mol
  broken: C-H in NCc1csc(S)n1 496.4, Cl-Cl in ClCl 242.0
  formed: C-Cl in NCc1nc(S)sc1Cl 406.0, H-Cl in Cl 431.1